Electron affinities of radicals, calculated (gas phase, 298.15 K, ±0.02 eV)

radical: anion | electron affinity (eV)
[NH]CCC(=O)OCS: [NH-]CCC(=O)OCS | 1.132
[NH]CCC(=O)OCO: [NH-]CCC(=O)OCO | 1.147
NC[CH]C(=O)OCS: NC[CH-]C(=O)OCS | 2.062
NC[CH]C(=O)OCO: NC[CH-]C(=O)OCO | 2.170
NCCC(=O)OC[S]: NCCC(=O)OC[S-] | 2.530